Calculated bond lengths and angles (isolated molecules, atoms numbered as in the SMILES, hydrogens last):

**COC(=O)c1cccc(C#N)c1**

| bond | length (Å) |
| --- | --- |
| C1-O2 | 1.433 |
| O2-C3 | 1.339 |
| C3=O4 | 1.205 |
| C3-C5 | 1.489 |
| C5:C6 | 1.394 |
| C6:C7 | 1.389 |
| C7:C8 | 1.388 |
| C8:C9 | 1.396 |
| C9-C10 | 1.435 |
| C10#N11 | 1.158 |
| C9:C12 | 1.394 |
| C12:C5 | 1.391 |

| angle | value (degrees) |
| --- | --- |
| C1-O2-C3 | 114.4 |
| O2-C3-O4 | 123.8 |
| O2-C3-C5 | 112.3 |
| O4-C3-C5 | 123.9 |
| C3-C5-C6 | 117.9 |
| C3-C5-C12 | 121.8 |
| C6-C5-C12 | 120.3 |
| C5-C6-C7 | 120.1 |
| C6-C7-C8 | 120.1 |
| C7-C8-C9 | 119.6 |
| C8-C9-C10 | 119.8 |
| C8-C9-C12 | 120.6 |
| C10-C9-C12 | 119.6 |
| C9-C10-N11 | 180.0 |

**COC(=O)c1cccc(C(=O)O)c1**

| bond | length (Å) |
| --- | --- |
| C1-O2 | 1.432 |
| O2-C3 | 1.340 |
| C3=O4 | 1.206 |
| C3-C5 | 1.488 |
| C5:C6 | 1.394 |
| C6:C7 | 1.389 |
| C7:C8 | 1.388 |
| C8:C9 | 1.394 |
| C9-C10 | 1.484 |
| C10=O11 | 1.205 |
| C10-O12 | 1.348 |
| C9:C13 | 1.392 |
| C13:C5 | 1.392 |

| angle | value (degrees) |
| --- | --- |
| C1-O2-C3 | 114.3 |
| O2-C3-O4 | 123.5 |
| O2-C3-C5 | 112.4 |
| O4-C3-C5 | 124.1 |
| C3-C5-C6 | 117.9 |
| C3-C5-C13 | 121.9 |
| C6-C5-C13 | 120.2 |
| C5-C6-C7 | 120.1 |
| C6-C7-C8 | 119.9 |
| C7-C8-C9 | 120.0 |
| C8-C9-C10 | 117.9 |
| C8-C9-C13 | 120.4 |
| C10-C9-C13 | 121.7 |
| C9-C10-O11 | 124.6 |

**COC(=O)c1cccc(C(=O)OC)c1**

| bond | length (Å) |
| --- | --- |
| C1-O2 | 1.431 |
| O2-C3 | 1.341 |
| C3=O4 | 1.206 |
| C3-C5 | 1.487 |
| C5:C6 | 1.394 |
| C6:C7 | 1.389 |
| C7:C8 | 1.389 |
| C8:C9 | 1.394 |
| C9-C10 | 1.487 |
| C10=O11 | 1.206 |
| C10-O12 | 1.341 |
| O12-C13 | 1.432 |
| C9:C14 | 1.392 |
| C14:C5 | 1.392 |

| angle | value (degrees) |
| --- | --- |
| C1-O2-C3 | 114.3 |
| O2-C3-O4 | 123.4 |
| O2-C3-C5 | 112.5 |
| O4-C3-C5 | 124.2 |
| C3-C5-C6 | 117.8 |
| C3-C5-C14 | 121.9 |
| C6-C5-C14 | 120.3 |
| C5-C6-C7 | 120.0 |
| C6-C7-C8 | 119.9 |
| C7-C8-C9 | 120.0 |
| C8-C9-C10 | 117.8 |
| C8-C9-C14 | 120.3 |
| C10-C9-C14 | 121.9 |
| C9-C10-O11 | 124.2 |